## Reaction enthalpies from bond strengths (calculated, isolated molecules, 298.15 K, bond dissociation enthalpies in kJ/mol, from a machine-learned potential, ±2 kJ/mol)

Nc1ncccc1C(=O)O + CCl (chloromethane) -> Cc1cccnc1N + O=C(O)Cl: ΔH 25 kJ/mol
  broken: C-C in Nc1ncccc1C(=O)O 463, C-Cl in CCl (chloromethane) 350
  formed: C-C in Cc1cccnc1N 436, C-Cl in O=C(O)Cl 352

O=C(O)c1cccnc1O + N (ammonia) -> Nc1cccnc1O + O=CO (formic acid): ΔH 49 kJ/mol
  broken: C-C in O=C(O)c1cccnc1O 457, N-H in N (ammonia) 449
  formed: C-N in Nc1cccnc1O 445, C-H in O=CO (formic acid) 412